Bond dissociation enthalpy by substituent, calculated (isolated molecules, 298.15 K, ±2 kJ/mol):

substituent,molecule,product,bond dissociation enthalpy (kJ/mol)
methoxy,COC(N)C(=O)OCBr,COC(N)C([O])=O + [CH2]Br,367
carbamoyl,NC(=O)C(N)C(=O)OCBr,NC(=O)C(N)C([O])=O + [CH2]Br,368
trifluoromethyl,NC(C(=O)OCBr)C(F)(F)F,NC(C([O])=O)C(F)(F)F + [CH2]Br,368
carboxy,NC(C(=O)O)C(=O)OCBr,NC(C([O])=O)C(=O)O + [CH2]Br,368
fluoro,NC(F)C(=O)OCBr,NC(F)C([O])=O + [CH2]Br,371

substituent,molecule,product,bond dissociation enthalpy (kJ/mol)
dimethylamino,CN(C)c1ccc(C(F)(F)F)cc1,CN(C)c1[c]cc(C(F)(F)F)cc1 + [H],468
tert-butyl,CC(C)(C)c1ccc(C(F)(F)F)cc1,CC(C)(C)c1[c]cc(C(F)(F)F)cc1 + [H],468
aminomethyl,NCc1ccc(C(F)(F)F)cc1,NCc1[c]cc(C(F)(F)F)cc1 + [H],473
methoxycarbonyl,COC(=O)c1ccc(C(F)(F)F)cc1,COC(=O)c1[c]cc(C(F)(F)F)cc1 + [H],478
nitrooxy,O=[N+]([O-])Oc1ccc(C(F)(F)F)cc1,O=[N+]([O-])Oc1[c]cc(C(F)(F)F)cc1 + [H],484

substituent,molecule,product,bond dissociation enthalpy (kJ/mol)
ethyl,C=CCSCCC,C=C[CH]SCCC + [H],344
dimethylamino,C=CCSCN(C)C,C=C[CH]SCN(C)C + [H],352
chloro,C=CCSCCl,C=C[CH]SCCl + [H],353
cyano,C=CCSCC#N,C=C[CH]SCC#N + [H],355
carboxy,C=CCSCC(=O)O,C=C[CH]SCC(=O)O + [H],357